Calculated electron affinities of radicals (isolated molecules, 298.15 K, ±0.6 kcal/mol)

radical: anion | electron affinity (kcal/mol)
- CC(C)c1cc2cccc([S])c2[nH]1: CC(C)c1cc2cccc([S-])c2[nH]1 | 54.6
- CC(C)C1=Cc2cccc(S)c2[N]1: CC(C)c1cc2cccc(S)c2[n-]1 | 63.7
- CCOC(=O)[C](N)C=O: CCOC(=O)[C-](N)C=O | 43.4
- CCOC(=O)C([NH])C=O: CCOC(=O)C([NH-])C=O | 42.9
- NC([S])CCc1ccccc1: NC([S-])CCc1ccccc1 | 54.0
- C=C[C](OC(=O)CC=O)C(=O)OC: C=C[C-](OC(=O)CC=O)C(=O)OC | 48.4
- C=CC(OC(=O)[CH]C=O)C(=O)OC: C=CC(OC(=O)[CH-]C=O)C(=O)OC | 70.2
- [CH2]C(=O)C(N)C(=O)NCS(C)(=O)=O: [CH2-]C(=O)C(N)C(=O)NCS(C)(=O)=O | 65.3
- CC(=O)[C](N)C(=O)NCS(C)(=O)=O: CC(=O)[C-](N)C(=O)NCS(C)(=O)=O | 58.0
- CC(=O)C(N)C(=O)[N]CS(C)(=O)=O: CC(=O)C(N)C(=O)[N-]CS(C)(=O)=O | 83.9
- CC(=O)C(N)C(=O)N[CH]S(C)(=O)=O: CC(=O)C(N)C(=O)N[CH-]S(C)(=O)=O | 48.0
- [CH2]S(=O)(=O)CNC(=O)C(N)C(C)=O: [CH2-]S(=O)(=O)CNC(=O)C(N)C(C)=O | 60.1